## Geometry (computed, isolated molecules, Å, at the energy minimum)

### OC[C@@H]1CC[C@@H]2[C@@H](C1)C[C@H](Nc1nnsn1)C[C@@H]2OC(F)(F)F, C13H19F3N4O2S

Rotational constants (GHz): 0.251, 0.162, 0.114

42
OC[C@@H]1CC[C@@H]2[C@@H](C1)C[C@H](Nc1nnsn1)C[C@@H]2OC(F)(F)F C13H19F3N4O2S
H 2.20 -1.70 -1.44
N -4.24 0.61 3.73
H 2.48 0.88 1.29
C -2.39 0.04 -0.48
H 3.44 2.93 -0.74
C -0.53 -1.58 -1.09
C -1.93 -1.09 -1.40
C 3.43 2.48 0.26
F 0.67 -4.03 -0.36
H -2.10 -1.17 1.24
H 2.95 0.65 -1.71
C 2.47 1.30 0.28
C -3.42 0.26 1.72
C 0.04 0.65 -0.06
N -3.49 -0.17 3.03
H 3.88 -0.17 -0.45
N -4.08 1.36 1.40
O 4.75 2.14 0.67
H 5.15 1.60 -0.01
H -1.29 1.63 -1.42
O -0.53 -2.25 0.21
C 0.49 -0.45 -1.03
H 0.50 -0.01 -2.04
F -0.54 -4.03 1.43
N -2.71 -0.48 0.84
S -4.81 1.83 2.77
H 3.09 3.24 0.96
H -0.21 -2.32 -1.84
C 1.89 -0.94 -0.71
H -3.32 0.45 -0.88
C -0.47 -3.58 0.18
C -1.34 1.16 -0.44
H 0.75 2.54 0.68
H -1.92 -0.71 -2.42
H -2.64 -1.92 -1.36
C 2.89 0.21 -0.71
H 1.89 -1.42 0.27
H 1.06 2.27 -1.02
F -1.47 -4.13 -0.52
H -0.00 0.21 0.94
C 1.06 1.78 -0.04
H -1.67 1.93 0.26

### OC[C@@H]1CC[C@@H]2[C@H](C1)C[C@@H](Nc1nnsn1)C[C@H]2OC(F)(F)F, C13H19F3N4O2S

Rotational constants (GHz): 0.264, 0.148, 0.106

42
OC[C@@H]1CC[C@@H]2[C@H](C1)C[C@@H](Nc1nnsn1)C[C@H]2OC(F)(F)F C13H19F3N4O2S
H 3.37 1.24 1.47
H -1.96 -2.84 0.88
H 0.76 0.61 2.40
C -0.22 -0.70 0.99
H -1.16 -2.79 -1.52
H -1.60 0.72 1.89
C -0.01 -1.34 -0.39
H -1.50 0.82 0.15
O 0.93 -1.14 -2.56
F -0.63 -0.32 -3.92
H 1.81 -0.63 1.71
H 0.77 1.81 0.22
H -2.54 -1.56 2.87
H -1.76 -1.16 -1.65
S 3.42 4.82 -0.95
N 2.48 3.55 -0.57
C 0.68 -0.55 -3.73
N 4.66 4.45 0.08
H -4.11 -1.87 2.12
H -3.27 -2.58 -0.26
C 3.14 2.88 0.36
H 2.27 0.99 -1.59
H -0.12 0.40 -1.65
C -2.73 -0.82 0.86
H -4.17 -0.12 3.66
H -0.36 -1.51 1.71
C -3.32 -1.13 2.22
N 4.38 3.37 0.73
C 1.53 1.06 0.44
C 0.61 -0.36 -1.37
C -2.37 -2.13 0.15
C 1.00 0.08 1.48
O -3.83 0.07 2.78
H 2.62 -0.46 -0.63
F 1.09 -1.35 -4.70
H -3.51 -0.31 0.29
N 2.67 1.77 0.98
C 1.86 0.30 -0.84
F 1.29 0.63 -3.87
C -1.51 0.12 0.98
C -1.34 -1.88 -0.95
H 0.70 -2.17 -0.28

### OC[C@@H]1CC[C@@H]2CCSC[C@@H]2[C@@H]1CC1CCCCC1, C17H30OS

Rotational constants (GHz): 0.525, 0.189, 0.167

49
OC[C@@H]1CC[C@@H]2CCSC[C@@H]2[C@@H]1CC1CCCCC1 C17H30OS
H -0.25 0.49 -3.04
H 1.03 2.58 -3.27
H 1.86 -4.52 0.87
C -0.16 -2.00 2.90
C 1.78 1.45 -1.60
H 1.35 -0.85 1.92
C 0.47 -1.43 1.62
H 0.87 2.90 0.47
H -3.07 3.67 -3.32
H 2.14 -3.46 2.24
H -1.42 -1.06 0.69
H 0.25 -0.71 -1.06
C -1.11 0.88 -1.14
H -0.81 0.29 1.62
S -3.18 2.74 -1.17
C 0.94 -2.56 0.70
H 0.60 -2.16 3.66
H -1.17 2.40 -4.28
H 2.06 0.61 -2.24
H 2.76 2.97 1.74
H 1.75 -2.22 0.06
H 0.12 -2.86 0.04
C -2.32 3.24 -2.67
H 2.67 2.06 -1.46
H -1.07 2.78 -0.07
O 2.71 2.24 1.13
H -0.87 -1.28 3.32
C -0.51 -0.50 0.91
C 0.68 2.24 -2.30
C -0.57 1.38 -2.49
H -1.44 -3.66 3.48
H -0.29 -5.15 1.61
H 0.44 3.14 -1.73
H -1.57 -3.19 1.80
H -2.40 1.33 -3.62
C 1.38 -3.78 1.51
C -1.77 1.99 -0.33
C -0.86 -3.33 2.62
C 1.34 1.98 0.83
H 0.53 -4.91 3.14
H -2.17 1.60 0.60
H -1.60 4.03 -2.43
C 0.00 0.12 -0.39
H 0.82 1.65 1.73
C 1.32 0.90 -0.24
H 2.08 0.18 0.09
C 0.18 -4.40 2.24
C -1.64 2.06 -3.35
H -1.90 0.15 -1.35

### OC[C@@H]1CC[C@@H]2CCSC[C@@H]2[C@H]1CC1CCCCC1, C17H30OS

Rotational constants (GHz): 0.410, 0.262, 0.186

49
OC[C@@H]1CC[C@@H]2CCSC[C@@H]2[C@H]1CC1CCCCC1 C17H30OS
H 0.63 3.02 -3.28
C 1.04 0.98 4.42
C -1.07 0.74 3.07
C 1.25 2.43 -2.60
H 1.08 -2.82 -1.16
C -1.06 -0.36 0.82
H -1.30 -0.23 3.52
H 1.58 1.61 5.11
H -2.08 0.04 0.73
H 0.92 -1.10 2.57
H 0.34 -2.81 0.44
H 0.88 0.02 4.92
C -0.05 -1.16 -3.33
H -1.17 -1.34 1.29
H 1.69 -0.24 1.24
H -2.09 -1.69 -2.88
C 1.86 0.75 3.15
O -0.29 -4.32 -0.72
H -0.91 1.72 4.99
C -0.19 0.33 -2.95
H -0.43 -4.53 -1.64
C 1.21 0.95 -2.96
H -2.00 0.26 -1.82
H -1.02 -3.06 -2.97
H -1.49 2.05 -0.21
C -0.49 -0.56 -0.59
C -0.32 1.59 4.08
S 0.67 2.69 -0.91
H -0.16 2.59 3.66
C -1.08 -2.02 -2.62
C -0.95 0.49 -1.61
H 1.63 0.81 -3.96
C 1.09 -0.11 2.14
H -1.84 -2.23 -0.62
C 0.14 -2.97 -0.62
H 2.09 1.71 2.69
C -0.26 0.51 1.79
C -0.89 -1.96 -1.10
H -0.06 1.49 1.35
H 2.26 2.82 -2.64
H -0.78 0.84 -3.71
H 0.61 -0.51 -0.54
H -0.13 -1.27 -4.41
H 0.95 -1.51 -3.05
H -2.03 1.21 2.82
H -1.49 2.55 -1.89
C -0.96 1.95 -1.15
H 1.86 0.41 -2.26
H 2.81 0.28 3.39

### OC[C@@H]1CC[C@H]2CCSCC[C@H]21, C10H18OS

Rotational constants (GHz): 1.267, 0.569, 0.420

30
OC[C@@H]1CC[C@H]2CCSCC[C@H]21 C10H18OS
C -1.74 -1.51 0.57
H -3.68 0.40 0.27
C 1.53 1.90 -1.02
H -2.55 -2.13 0.19
H -3.22 2.66 -0.01
H 0.59 0.20 -1.96
H 3.99 -0.43 0.52
C -0.35 -2.09 0.35
C 0.58 -0.91 0.62
H -0.18 1.11 0.83
H 1.39 2.50 -0.12
H -1.91 -1.37 1.65
C -1.65 -0.15 -0.12
C 1.99 -1.17 0.13
H -0.47 1.56 -1.63
C 2.99 -0.04 0.39
O -2.56 2.04 -0.34
H -2.51 1.00 1.46
H -0.25 -2.41 -0.69
C -2.68 0.83 0.39
H -1.83 -0.30 -1.19
H 0.63 -0.79 1.71
H 2.35 -2.07 0.64
H 2.73 0.50 1.31
C 0.34 0.97 -1.22
S 3.17 1.14 -0.96
H -0.13 -2.96 0.98
H 1.61 2.59 -1.86
H 1.99 -1.40 -0.94
C -0.19 0.33 0.07

### OC[C@@H]1CC[C@@H]2O[C@H]12, C6H10O2

Rotational constants (GHz): 3.626, 1.851, 1.587

18
OC[C@@H]1CC[C@@H]2O[C@H]12 C6H10O2
H -1.43 -0.93 0.05
H -0.92 1.07 -2.19
C -1.19 0.09 -0.25
C -0.71 0.11 -1.71
H -1.17 -0.67 -2.32
C -0.01 0.59 0.60
O 1.20 -1.09 -0.71
C 1.20 0.28 -0.24
C 0.05 -0.03 1.99
C 0.78 -0.04 -1.60
H -0.82 0.26 2.57
H 2.18 0.68 0.00
H -2.09 0.69 -0.11
H 0.94 0.35 2.51
H -0.06 1.68 0.72
H 1.43 0.10 -2.46
O 0.06 -1.44 1.96
H 0.56 -1.72 1.19